**Calculated electron affinities of radicals (isolated molecules, 298.15 K, machine-learned potential, ±0.5 kcal/mol)**

radical,anion,electron affinity (kcal/mol)
[CH2]S(=O)(=O)c1ncc(C=O)cn1,[CH2-]S(=O)(=O)c1ncc(C=O)cn1,64.8
C=C([O])Cc1ccc(Cl)cc1,C=C([O-])Cc1ccc(Cl)cc1,50.8
[O]B(O)C1CCSCC1,[O-]B(O)C1CCSCC1,75.9